Reaction energies, calculated (gas phase, 298.15 K, ±5 kJ/mol):

| reaction | type | reaction enthalpy (kJ/mol) | ΔG (kJ/mol) |
| --- | --- | --- | --- |
| OB(O)c1cc2c(nc1Oc1cccc3c1NCC3)CCC2 + chlorine, ClCl ⇌ OB(O)c1cc2c(nc1Oc1cccc3c1NCC3)CCC2Cl + hydrogen chloride, Cl | chlorination of a saturated carbon | -124.2 | -121.5 |
| OB(O)c1ccc(C#CC2CCCC2)nc1 + chlorine, ClCl ⇌ OB(O)c1ccc(C#CC2CCC(Cl)C2)nc1 + hydrogen chloride, Cl | chlorination of a saturated carbon | -123.7 | -119.7 |
| OB(O)c1ccc(Cl)c(OC(c2ccnnn2)C(F)(F)F)c1 + chlorine, ClCl ⇌ OB(O)c1cc(OC(c2ccnnn2)C(F)(F)F)c(Cl)cc1Cl + hydrogen chloride, Cl | chlorination of the aromatic ring | -100.9 | -97.4 |